Calculated enthalpies of isomers (isolated molecules, 298.15 K, from a machine-learned potential, ±0.014 eV)

C17H25NO4S

isomer: enthalpy above the lowest of these (eV)
C#C[C@@]12C[C@@H](C(C)C)CC[C@H]1C[C@@H](O)C[C@](C#N)(S(C)(=O)=O)O2: 0.177
C#C[C@@]12C[C@@H](C(C)C)CC[C@H]1C[C@H](O)C[C@](C#N)(S(C)(=O)=O)O2: 0.131
C#C[C@@]12C[C@@H](C(C)C)CC[C@@H]1C[C@H](O)C[C@@](C#N)(S(C)(=O)=O)O2: 0.045
C#C[C@@]12C[C@H](C(C)C)CC[C@@H]1C[C@@H](O)C[C@](C#N)(S(C)(=O)=O)O2: 0.000

C8H8FN5O4S

F[C@@]1(O[C@@H](Oc2nnon2)c2cnoc2)CCSN1: 0.005
F[C@@]1(O[C@H](Oc2nnon2)c2cnoc2)CCSN1: 0.000

C10H13NS

C/N=C(\CC1CC1)c1cccs1: 1.239
C=CCC/C(=N\C)c1cccs1: 0.950
SC/C=N/CCc1ccccc1: 0.158
C/N=C(\S)CCc1ccccc1: 0.000